**Vibrations of CO[C@H](Cc1nnsn1)C(N)=O, C5H8N4O2S, computed (isolated molecules, harmonic)**

Vibrational wavenumbers, cm⁻¹: 25, 57, 63, 85, 116, 197, 221, 231, 271, 296, 377, 397, 466, 508, 551, 562, 601, 644, 673, 727, 787, 827, 866, 877, 941, 1008, 1027, 1060, 1110, 1141, 1175, 1192, 1235, 1254, 1288, 1313, 1354, 1387, 1424, 1473, 1487, 1505, 1508, 1524, 1608, 1774, 3013, 3015, 3087, 3093, 3145, 3151, 3608, 3751
Zero-point energy: 93.0 kcal/mol
Entropy at 298.15 K (vibrations below 60 cm^-1 counted as 60): 457.5 J/(mol K)
Rotational constants (GHz): 1.253, 0.640, 0.517